**Proton affinities, calculated (isolated molecules, 298.15 K, from a machine-learned potential, ±0.5 kcal/mol)**

CS(=O)(=O)CCCCl:

ion formed           atom  proton affinity (kcal/mol)
CS(=O)(=[OH+])CCCCl  O     197.9

COOCC#N:

ion formed   atom  proton affinity (kcal/mol)
COOCC#[NH+]  N     185.3
C[OH+]OCC#N  O     169.5
CO[OH+]CC#N  O     163.8

COC1C(N)C1CCO:

ion formed          atom  proton affinity (kcal/mol)
COC1C([NH3+])C1CCO  N     233.3